# Reaction enthalpies from bond strengths, computed (gas phase, 298.15 K, bond dissociation enthalpies in kJ/mol, from a machine-learned potential, ±2 kJ/mol)

C=COCC(=C)C#CC + Cl (hydrogen chloride) → C=COCCl + C=CC#CC
Broken: C-C in C=COCC(=C)C#CC 373.7, Cl-H in Cl (hydrogen chloride) 431.1
Formed: C-Cl in C=COCCl 346.2, C-H in C=CC#CC 420.3
ΔH = 804.8 - 766.5 = 38.3 kJ/mol

C=COCC(=C)C(=C)C + N (ammonia) → C=C(C)N + C=CCOC=C
Broken: C-C in C=COCC(=C)C(=C)C 465.7, N-H in N (ammonia) 448.6
Formed: C-N in C=C(C)N 422.8, C-H in C=CCOC=C 457.8
ΔH = 914.3 - 880.6 = 33.7 kJ/mol